# Calculated conformers (isolated molecules, atoms numbered as in the SMILES, hydrogens last, ±0.1 kcal/mol)

## COc1cccc(CF)c1

conformer: shape | ΔE (kcal/mol)
1: C1-O2-C3-C4 -179°; C6-C7-C8-F9 179° | 0.00
2: C1-O2-C3-C4 0°; C6-C7-C8-F9 -179° | 0.21
3: C1-O2-C3-C4 0°; C6-C7-C8-F9 -1° | 0.31
4: C1-O2-C3-C4 -180°; C6-C7-C8-F9 -1° | 0.38

19
COc1cccc(CF)c1 conformer 1, 0.00 kcal/mol
C 1.14 -1.24 -2.46
O 1.64 -0.14 -1.73
C 0.94 0.24 -0.63
C 1.44 1.34 0.06
C 0.78 1.80 1.19
C -0.38 1.18 1.63
C -0.87 0.08 0.94
C -2.13 -0.58 1.44
F -2.49 -1.64 0.63
C -0.22 -0.39 -0.19
H 1.82 -1.38 -3.29
H 1.11 -2.15 -1.86
H 0.14 -1.03 -2.85
H 2.34 1.82 -0.30
H 1.18 2.66 1.72
H -0.89 1.55 2.52
H -2.96 0.12 1.45
H -1.98 -0.98 2.45
H -0.63 -1.25 -0.71

19
COc1cccc(CF)c1 conformer 2, 0.21 kcal/mol
C -3.19 -0.34 -0.46
O -2.04 0.40 -0.81
C -0.87 0.03 -0.23
C -0.74 -1.02 0.67
C 0.52 -1.31 1.20
C 1.63 -0.56 0.84
C 1.49 0.49 -0.06
C 2.70 1.29 -0.44
F 2.39 2.31 -1.31
C 0.25 0.79 -0.60
H -4.01 0.10 -1.02
H -3.08 -1.39 -0.75
H -3.40 -0.28 0.60
H -1.59 -1.61 0.97
H 0.62 -2.12 1.90
H 2.60 -0.79 1.26
H 3.15 1.75 0.45
H 3.45 0.66 -0.92
H 0.12 1.60 -1.30

19
COc1cccc(CF)c1 conformer 3, 0.31 kcal/mol
C 1.86 0.20 -2.66
O 1.17 0.94 -1.67
C 0.51 0.22 -0.72
C 0.47 -1.17 -0.67
C -0.25 -1.78 0.35
C -0.92 -1.04 1.31
C -0.88 0.35 1.25
C -1.58 1.21 2.27
F -2.24 0.44 3.20
C -0.16 0.98 0.24
H 2.31 0.93 -3.32
H 1.17 -0.43 -3.23
H 2.64 -0.43 -2.22
H 0.98 -1.77 -1.40
H -0.29 -2.86 0.40
H -1.48 -1.52 2.10
H -0.87 1.83 2.81
H -2.32 1.85 1.79
H -0.11 2.06 0.17

19
COc1cccc(CF)c1 conformer 4, 0.38 kcal/mol
C -1.45 1.33 -2.26
O -1.91 1.11 -0.94
C -1.05 0.48 -0.09
C -1.53 0.27 1.20
C -0.73 -0.36 2.13
C 0.55 -0.80 1.80
C 1.02 -0.59 0.51
C 2.39 -1.04 0.09
F 3.07 -1.65 1.13
C 0.22 0.05 -0.44
H -2.27 1.83 -2.78
H -1.23 0.39 -2.77
H -0.57 1.97 -2.27
H -2.52 0.61 1.45
H -1.10 -0.52 3.13
H 1.18 -1.30 2.52
H 2.33 -1.77 -0.72
H 2.99 -0.20 -0.24
H 0.61 0.20 -1.44

## COc1cccc(CN)c1

1: C1-O2-C3-C4 180°; C6-C7-C8-N9 140°; C7-C8-N9-H19 178° | 0.00
2: C1-O2-C3-C4 0°; C6-C7-C8-N9 89°; C7-C8-N9-H19 -56° | 0.31
3: C1-O2-C3-C4 0°; C6-C7-C8-N9 -43°; C7-C8-N9-H19 178° | 0.46
4: C1-O2-C3-C4 -1°; C6-C7-C8-N9 -150°; C7-C8-N9-H19 66° | 0.53
5: C1-O2-C3-C4 179°; C6-C7-C8-N9 -34°; C7-C8-N9-H19 175° | 0.67

## COc1cccc(N(C)C)c1

1: C1-O2-C3-C4 1°; C6-C7-N8-C9 163° | 0.00
2: C1-O2-C3-C4 180°; C6-C7-N8-C9 -18° | 0.31